## Enthalpies of isomers (computed, gas phase, 298.15 K)

### C10H13NO2Si (±1 kJ/mol)

isomer,ΔH relative to the lowest isomer listed (kJ/mol)
O=C(C[SiH3])O/N=C/Cc1ccccc1,0
O=C(C[SiH3])O/N=C\Cc1ccccc1,3

### C9H12ClNO (±2 kJ/mol)

isomer,ΔH relative to the lowest isomer listed (kJ/mol)
COCC[C@@H](Cl)c1ccncc1,0
CC(C)(C)/C=C/c1cnoc1Cl,122

### C14H15N5O4 (±1.4 kJ/mol)

isomer,ΔH relative to the lowest isomer listed (kJ/mol)
COC(=O)c1ncc(/N=N/c2c[nH]cn2)c(C(C)=O)c1CCO,0
COC(=O)c1ncc(/N=N\c2c[nH]cn2)c(C(C)=O)c1CCO,35